Enthalpies of isomers (calculated, gas phase, 298.15 K):

C12H16O (±0.6 kcal/mol)

isomer	relative enthalpy (kcal/mol)
C[C@H](CC=O)CCc1ccccc1	0.0
C=CC[C@H](O)CCc1ccccc1	8.7
OCC/C=C\CCc1ccccc1	11.1
COC/C=C/CCc1ccccc1	21.8

C9H15F3N2O4S (±0.3 kcal/mol)

isomer	relative enthalpy (kcal/mol)
NC[C@H](OC(=O)[C@@H]1CC[C@H](C(F)(F)F)C1)S(N)(=O)=O	0.0
NC[C@H](OC(=O)[C@H]1CC[C@@H](C(F)(F)F)C1)S(N)(=O)=O	1.6
NC[C@H](OC(=O)[C@H]1CC[C@H](C(F)(F)F)C1)S(N)(=O)=O	2.0
NC[C@H](OC(=O)[C@@H]1CC[C@@H](C(F)(F)F)C1)S(N)(=O)=O	3.0

C10H12O2S (±0.6 kcal/mol)

isomer	relative enthalpy (kcal/mol)
COC(=O)c1cccc(CCS)c1	0.0
CSCOC(=O)Cc1ccccc1	4.1
C=C(C)CC(=O)OCc1cccs1	18.5
C=C(C)CSC(=O)Cc1ccco1	30.9

C8H12N2O (±0.2 kcal/mol)

isomer	relative enthalpy (kcal/mol)
C=CO[C@H](C#N)/C=C/N(C)C	0.0
C=CO[C@H](C#N)/C=C\N(C)C	4.4